Bond strengths of CC(C)(C)c1cccnc1Cl (calculated, isolated molecules, 298.15 K, from a machine-learned potential, ±0.02 eV):

bond,radicals formed,bond dissociation enthalpy (eV)
C-H,CC(C)(C)c1c[c]cnc1Cl + [H],4.931
C-H,CC(C)(C)c1[c]ccnc1Cl + [H],4.777
C-H,CC(C)(C)c1cc[c]nc1Cl + [H],4.701
C-H,[CH2]C(C)(C)c1cccnc1Cl + [H],4.382
C-C,C[C](C)C + Clc1[c]cccn1,4.215
C-Cl,CC(C)(C)c1[c]nccc1 + [Cl],3.809
C-C,[CH3] + C[C](C)c1cccnc1Cl,3.325